Calculated isomers (gas phase, 298.15 K):

C6H10N4O2S2 (±1 kJ/mol)

isomer: ΔH relative to the lowest isomer listed (kJ/mol)
- CO[C@](N)(/C=N\O)CSc1ncsn1: 7
- CO[C@](N)(/C=N/O)CSc1ncsn1: 0

C10H15NO2 (±2 kJ/mol)

- CO[C@H](Oc1cc[nH]c1)C1CCC1: 168
- C#CCNC(=O)[C@H](C=O)CC(C)C: 146
- NCOCOCCc1ccccc1: 44
- CO[C@](O)(CN)Cc1ccccc1: 0

C10H11NO5 (±3 kJ/mol)

- O=C(CO[N+](=O)[O-])OCCc1ccccc1: 364
- O=C(OCCc1ccccc1)[C@H](O)[N+](=O)[O-]: 249
- COC(=O)COC(=O)OCc1ccncc1: 0

C12H18BN3O3 (±1.2 kJ/mol)

- O=C(N[C@H]1C[C@@H]2CCCC[C@H]21)n1cncc1B(O)O: 21
- O=C(N[C@H]1C[C@H]2CCCC[C@H]21)n1cncc1B(O)O: 4
- O=C(N[C@H]1C[C@@H]2CCCC[C@@H]21)n1cncc1B(O)O: 0

C6H9F2NO2 (±2 kJ/mol)

- COC[C@H]1NC(=O)[C@@H]1C(F)F: 129
- COC[C@H]1C(=O)N[C@@H]1C(F)F: 128
- O=C1N[C@H](C(F)F)[C@H]1CCO: 84
- CN(C)C(=O)CC(=O)C(F)F: 75
- C=C(C)N[C@H](C(=O)O)C(F)F: 53
- O=C(O)N(C(F)F)C1CCC1: 44
- O=C(O)[C@]1(C(F)F)CCCN1: 0

C12H18N4O2S (±1.2 kJ/mol)

- CNc1c(C(=O)[C@H]2CCCSCN2)ccn1/C=N\O: 12
- CNc1c(C(=O)[C@H]2CCCSCN2)ccn1/C=N/O: 0

C6H9NO2Si (±0.8 kJ/mol)

- O/N=C(/C[SiH3])c1ccco1: 2
- O/N=C(\C[SiH3])c1ccco1: 0

C14H18F2N2OS2 (±1.3 kJ/mol)

- FC(F)[C@H]1CCS[C@@H]2CC[C@H](Oc3cccnn3)S[C@@H]2C1: 12
- FC(F)[C@H]1CCS[C@H]2CC[C@@H](Oc3cccnn3)S[C@@H]2C1: 1
- FC(F)[C@H]1CCS[C@H]2CC[C@@H](Oc3cccnn3)S[C@H]2C1: 0
- FC(F)[C@H]1CCS[C@H]2CC[C@H](Oc3cccnn3)S[C@@H]2C1: 0